Conformers of CC[C@H]1C[C@@H]1/C=N/O (computed, isolated molecules, atoms numbered as in the SMILES, hydrogens last, ±0.1 kcal/mol):

conformer,shape,energy above the lowest (kcal/mol)
1,C1-C2-C3-C4 -154°; C4-C5-C6-N7 -69°; C6-N7-O8-H19 178°,0.00
2,C1-C2-C3-C4 84°; C4-C5-C6-N7 -71°; C6-N7-O8-H19 178°,0.08
3,C1-C2-C3-C4 -30°; C4-C5-C6-N7 -3°; C6-N7-O8-H19 -179°,1.23
4,C1-C2-C3-C4 -38°; C4-C5-C6-N7 -68°; C6-N7-O8-H19 179°,1.48